# Conformers (calculated, isolated molecules, atoms numbered as in the SMILES, hydrogens last, machine-learned potential, ±0.4 kJ/mol)

## FC(F)(F)Oc1nc(Cl)nn1/C=N/c1ccc2nnccc2c1

conformer	shape	ΔE (kJ/mol)
1	F1-C2-O5-C6 60°; C2-O5-C6-N7 5°; N10-N11-C12-N13 176°; C12-N13-C14-C15 135°	0.00
2	F1-C2-O5-C6 62°; C2-O5-C6-N7 -5°; N10-N11-C12-N13 -176°; C12-N13-C14-C15 40°	1.81
3	F1-C2-O5-C6 47°; C2-O5-C6-N7 70°; N10-N11-C12-N13 -170°; C12-N13-C14-C15 -134°	4.87
4	F1-C2-O5-C6 74°; C2-O5-C6-N7 -75°; N10-N11-C12-N13 170°; C12-N13-C14-C15 -40°	6.50

## FC(F)(F)Oc1nc(Cl)nn1/C=N\c1ccc2nnccc2c1

conformer	shape	ΔE (kJ/mol)
1	F1-C2-O5-C6 175°; C2-O5-C6-N7 17°; N10-N11-C12-N13 -138°; C12-N13-C14-C15 -129°	0.00
2	F1-C2-O5-C6 180°; C2-O5-C6-N7 -1°; N10-N11-C12-N13 1°; C12-N13-C14-C15 -88°	2.39
3	F1-C2-O5-C6 61°; C2-O5-C6-N7 1°; N10-N11-C12-N13 4°; C12-N13-C14-C15 -92°	2.40
4	F1-C2-O5-C6 179°; C2-O5-C6-N7 3°; N10-N11-C12-N13 -7°; C12-N13-C14-C15 98°	2.47